# Effects of one substituent, computed (isolated molecules, 298.15 K, ±2 kJ/mol)

## Bond dissociation enthalpy

substituent	molecule	product	bond dissociation enthalpy (kJ/mol)
propynyl	C=CCNC(C#CC)C(=O)O	C=CCNC([C]=O)C#CC + [OH]	454.4
4-pyridyl	C=CCNC(C(=O)O)c1ccncc1	C=CCNC([C]=O)c1ccncc1 + [OH]	458.1
mercapto	C=CCNC(S)C(=O)O	C=CCNC(S)[C]=O + [OH]	458.6
dimethylamino	C=CCNC(C(=O)O)N(C)C	C=CCNC([C]=O)N(C)C + [OH]	460.1
acetamido	C=CCNC(NC(C)=O)C(=O)O	C=CCNC([C]=O)NC(C)=O + [OH]	478.5

substituent	molecule	product	bond dissociation enthalpy (kJ/mol)
dimethylamino	CN(C)c1ccc2c(Br)c[nH]c2c1	CN(C)c1[c]cc2c(Br)c[nH]c2c1 + [H]	466.6
acetyl	CC(=O)c1ccc2c(Br)c[nH]c2c1	CC(=O)c1[c]cc2c(Br)c[nH]c2c1 + [H]	470.3
H	Brc1c[nH]c2ccccc12	Brc1c[nH]c2cc[c]cc12 + [H]	473.8
carboxy	O=C(O)c1ccc2c(Br)c[nH]c2c1	O=C(O)c1[c]cc2c(Br)c[nH]c2c1 + [H]	478.5
bromo	Brc1ccc2c(Br)c[nH]c2c1	Brc1[c]cc2c(Br)c[nH]c2c1 + [H]	479.2

## Loss of water

substituent	molecule	product	reaction enthalpy (kJ/mol)
trimethylsilyl	CC(O)(C#N)[Si](C)(C)C	C=C(C#N)[Si](C)(C)C + O	22.4
vinyl	C=CC(C)(O)C#N	C=CC(=C)C#N + O	24.5
ethynyl	C#CC(C)(O)C#N	C#CC(=C)C#N + O	24.8
4-(trifluoromethyl)phenyl	CC(O)(C#N)c1ccc(C(F)(F)F)cc1	C=C(C#N)c1ccc(C(F)(F)F)cc1 + O	31.4
carbamoyl	CC(O)(C#N)C(N)=O	C=C(C#N)C(N)=O + O	38.3